**Heats of reaction, calculated (isolated molecules, 298.15 K, ±0.8 kcal/mol)**

reaction: type | heat of reaction (kcal/mol) | ΔG (kcal/mol)
C=C1CC(=O)NC1=O + water (O) = O=C1CC(CO)C(=O)N1: reverse of the loss of water | -8.7 | 2.7
O=C1CC(Cl)(CO)C(=O)N1 + hydrogen chloride (Cl) = O=C1CC(CO)C(=O)N1 + chlorine (ClCl): reverse of the chlorination of a saturated carbon | 26.3 | 25.8
O=C1NC(=O)C(Cl)C1Cl + hydrogen chloride (Cl) = O=C1CC(Cl)C(=O)N1 + chlorine (ClCl): reverse of the chlorination of a saturated carbon | 23.9 | 22.8
O=C1CC(O)C(=O)N1 + hydrogen chloride (Cl) = O=C1CC(Cl)C(=O)N1 + water (O): reverse of the exchange of chlorine for hydroxyl | -1.1 | -1.7
O=C1CC(F)(Cl)C(=O)N1 + hydrogen chloride (Cl) = O=C1CC(F)C(=O)N1 + chlorine (ClCl): reverse of the chlorination of a saturated carbon | 28.4 | 27.5
O=C1NC(=O)C(Cl)C1F + hydrogen chloride (Cl) = O=C1CC(F)C(=O)N1 + chlorine (ClCl): reverse of the chlorination of a saturated carbon | 23.1 | 22.3
O=C1CC(Cl)(OC(F)(F)F)C(=O)N1 + hydrogen chloride (Cl) = O=C1CC(OC(F)(F)F)C(=O)N1 + chlorine (ClCl): reverse of the chlorination of a saturated carbon | 24.3 | 23.2
O=C1NC(=O)C(OC(F)(F)F)C1Cl + hydrogen chloride (Cl) = O=C1CC(OC(F)(F)F)C(=O)N1 + chlorine (ClCl): reverse of the chlorination of a saturated carbon | 23.1 | 22.3
O=C1CC(Oc2ccc(Cl)cc2)C(=O)N1 + hydrogen chloride (Cl) = O=C1CC(Oc2ccccc2)C(=O)N1 + chlorine (ClCl): reverse of the chlorination of the aromatic ring | 28.8 | 28.3
O=C1CC(Oc2cccc([N+](=O)[O-])c2)C(=O)N1 + water (O) = O=C1CC(Oc2ccccc2)C(=O)N1 + nitric acid (O[N+](=O)[O-]): reverse of the nitration of the aromatic ring with nitric acid | 29.8 | 28.3
O=C1NC(=O)C([N+](=O)[O-])C1Cl + hydrogen chloride (Cl) = O=C1CC([N+](=O)[O-])C(=O)N1 + chlorine (ClCl): reverse of the chlorination of a saturated carbon | 22.3 | 21.6
O=C1CC(Cl)([N+](=O)[O-])C(=O)N1 + hydrogen chloride (Cl) = O=C1CC([N+](=O)[O-])C(=O)N1 + chlorine (ClCl): reverse of the chlorination of a saturated carbon | 22.8 | 21.9
O=C1CC([SiH3])(Cl)C(=O)N1 + hydrogen chloride (Cl) = O=C1CC([SiH3])C(=O)N1 + chlorine (ClCl): reverse of the chlorination of a saturated carbon | 24.1 | 23.3
O=C1NC(=O)C(Cl)C1[SiH3] + hydrogen chloride (Cl) = O=C1CC([SiH3])C(=O)N1 + chlorine (ClCl): reverse of the chlorination of a saturated carbon | 24.7 | 24.1
Cc1ccc(C2CC(=O)NC2=O)cc1 + fluoroform (FC(F)F) = O=C1CC(c2ccc(C(F)(F)F)cc2)C(=O)N1 + methane (C): reverse of the exchange of groups with methane | -4.7 | -2.1
O=C1CC(c2ccc(C(F)(F)F)cc2Cl)C(=O)N1 + hydrogen chloride (Cl) = O=C1CC(c2ccc(C(F)(F)F)cc2)C(=O)N1 + chlorine (ClCl): reverse of the chlorination of the aromatic ring | 29.1 | 27.8
O=C1CC(c2ccc(Cl)cc2[N+](=O)[O-])C(=O)N1 + water (O) = O=C1CC(c2ccc(Cl)cc2)C(=O)N1 + nitric acid (O[N+](=O)[O-]): reverse of the nitration of the aromatic ring with nitric acid | 27.3 | 24.8
O=C1CC(c2ccc(Cl)c(Cl)c2)C(=O)N1 + hydrogen chloride (Cl) = O=C1CC(c2ccc(Cl)cc2)C(=O)N1 + chlorine (ClCl): reverse of the chlorination of the aromatic ring | 27.0 | 26.3
O=C1CC(c2ccc(F)cc2[N+](=O)[O-])C(=O)N1 + water (O) = O=C1CC(c2ccc(F)cc2)C(=O)N1 + nitric acid (O[N+](=O)[O-]): reverse of the nitration of the aromatic ring with nitric acid | 27.3 | 24.9
O=C1CC(Cl)(c2ccc(F)cc2)C(=O)N1 + hydrogen chloride (Cl) = O=C1CC(c2ccc(F)cc2)C(=O)N1 + chlorine (ClCl): reverse of the chlorination of a saturated carbon | 25.6 | 24.7
O=C1CC(c2ccc([N+](=O)[O-])cc2[N+](=O)[O-])C(=O)N1 + water (O) = O=C1CC(c2ccc([N+](=O)[O-])cc2)C(=O)N1 + nitric acid (O[N+](=O)[O-]): reverse of the nitration of the aromatic ring with nitric acid | 25.8 | 23.3
O=C1CC(c2ccc([N+](=O)[O-])c(Cl)c2)C(=O)N1 + hydrogen chloride (Cl) = O=C1CC(c2ccc([N+](=O)[O-])cc2)C(=O)N1 + chlorine (ClCl): reverse of the chlorination of the aromatic ring | 21.8 | 21.2
O=C1CC(c2cc([N+](=O)[O-])cs2)C(=O)N1 + water (O) = O=C1CC(c2cccs2)C(=O)N1 + nitric acid (O[N+](=O)[O-]): reverse of the nitration of the aromatic ring with nitric acid | 28.1 | 26.6
O=C1CC(c2ccc(Cl)s2)C(=O)N1 + hydrogen chloride (Cl) = O=C1CC(c2cccs2)C(=O)N1 + chlorine (ClCl): reverse of the chlorination of the aromatic ring | 25.1 | 24.6